## Computed deprotonation enthalpies (gas phase, 298.15 K, from a machine-learned potential, ±2 kJ/mol)

### COCCCCC(C)=O

ion formed,atom,deprotonation enthalpy (kJ/mol)
COCCC[CH-]C(C)=O,C,1528.7
[CH2-]C(=O)CCCCOC,C,1531.9

### O=CC1CCNC1Cc1ncc[nH]1

ion formed,atom,deprotonation enthalpy (kJ/mol)
O=CC1CCNC1Cc1ncc[n-]1,N,1424.1
O=C[C-]1CCNC1Cc1ncc[nH]1,C,1432.3
O=CC1CC[N-]C1Cc1ncc[nH]1,N,1511.7

### NC(=O)c1ccccc1C(=O)O

ion formed,atom,deprotonation enthalpy (kJ/mol)
NC(=O)c1ccccc1C(=O)[O-],O,1362.9

### O=C1OC(CO)CC1C1CC1

ion formed,atom,deprotonation enthalpy (kJ/mol)
O=C1OC(CO)C[C-]1C1CC1,C,1511.0
O=C1OC(C[O-])CC1C1CC1,O,1515.2

### CC(=O)Nc1cnc(S)cn1

ion formed,atom,deprotonation enthalpy (kJ/mol)
CC(=O)Nc1cnc([S-])cn1,S,1390.9
CC(=O)[N-]c1cnc(S)cn1,N,1434.0
[CH2-]C(=O)Nc1cnc(S)cn1,C,1501.3

### CS(=O)(=O)C1CC(C#N)CCC1=O

ion formed,atom,deprotonation enthalpy (kJ/mol)
CS(=O)(=O)[C-]1CC(C#N)CCC1=O,C,1390.5
CS(=O)(=O)C1CC(C#N)C[CH-]C1=O,C,1426.4
[CH2-]S(=O)(=O)C1CC(C#N)CCC1=O,C,1467.4
CS(=O)(=O)C1C[C-](C#N)CCC1=O,C,1499.1

### COC(=O)C1CCCC(C=O)N1

ion formed,atom,deprotonation enthalpy (kJ/mol)
COC(=O)C1CCC[C-](C=O)N1,C,1492.8
COC(=O)[C-]1CCCC(C=O)N1,C,1523.6
COC(=O)C1CCCC(C=O)[N-]1,N,1556.7

### CSCC(=O)c1cccc(N)c1

ion formed,atom,deprotonation enthalpy (kJ/mol)
CS[CH-]C(=O)c1cccc(N)c1,C,1474.3
CSCC(=O)c1cccc([NH-])c1,N,1502.1

### Nc1ccc(C=Cc2ccc(F)cc2)cc1

ion formed,atom,deprotonation enthalpy (kJ/mol)
[NH-]c1ccc(C=Cc2ccc(F)cc2)cc1,N,1479.4

### CC(=O)CNC(=O)NCCc1ccccc1

ion formed,atom,deprotonation enthalpy (kJ/mol)
CC(=O)[CH-]NC(=O)NCCc1ccccc1,C,1454.4
CC(=O)C[N-]C(=O)NCCc1ccccc1,N,1468.2
[CH2-]C(=O)CNC(=O)NCCc1ccccc1,C,1471.5
CC(=O)CNC(=O)[N-]CCc1ccccc1,N,1473.1